## Bond lengths and angles (calculated, gas phase, atoms numbered as in the SMILES, hydrogens last)

### C[C@@H]1CSC[C@]2(Oc3cocc3F)CNCC[C@@H]12

bond: length (Å)
C1-C2: 1.527
C2-C3: 1.527
C3-S4: 1.804
S4-C5: 1.797
C5-C6: 1.527
C6-O7: 1.439
O7-C8: 1.353
C8:C9: 1.362
C9:O10: 1.360
O10:C11: 1.361
C11:C12: 1.352
C12-F13: 1.325
C6-C14: 1.528
C14-N15: 1.447
N15-C16: 1.454
C16-C17: 1.520
C17-C18: 1.530
C18-C2: 1.536
C18-C6: 1.537
C12:C8: 1.432

angle: value (degrees)
C1-C2-C3: 108.3
C1-C2-C18: 111.9
C3-C2-C18: 111.1
C2-C3-S4: 114.3
C3-S4-C5: 97.0
S4-C5-C6: 113.7
C5-C6-O7: 111.7
C5-C6-C14: 108.0
C5-C6-C18: 111.3
O7-C6-C14: 111.2
O7-C6-C18: 104.3
C14-C6-C18: 110.3
C6-O7-C8: 118.2
O7-C8-C9: 129.8

### C=COC(=O)c1cc(F)c(Br)c(N)c1F

bond: length (Å)
C1=C2: 1.325
C2-O3: 1.384
O3-C4: 1.348
C4=O5: 1.203
C4-C6: 1.489
C6:C7: 1.400
C7:C8: 1.373
C8-F9: 1.334
C8:C10: 1.391
C10-Br11: 1.874
C10:C12: 1.395
C12-N13: 1.375
C12:C14: 1.401
C14-F15: 1.340
C14:C6: 1.386

angle: value (degrees)
C1-C2-O3: 119.0
C2-O3-C4: 116.9
O3-C4-O5: 124.2
O3-C4-C6: 112.8
O5-C4-C6: 123.0
C4-C6-C7: 115.8
C4-C6-C14: 125.7
C7-C6-C14: 118.5
C6-C7-C8: 119.4
C7-C8-F9: 119.4
C7-C8-C10: 121.8
F9-C8-C10: 118.8
C8-C10-Br11: 120.0
C8-C10-C12: 120.1

### COC(=O)[C@@H](O)/C=C/C(=O)CC#N

bond: length (Å)
C1-O2: 1.439
O2-C3: 1.325
C3=O4: 1.205
C3-C5: 1.525
C5-O6: 1.394
C5-C7: 1.502
C7=C8: 1.335
C8-C9: 1.472
C9=O10: 1.211
C9-C11: 1.536
C11-C12: 1.461
C12#N13: 1.156

angle: value (degrees)
C1-O2-C3: 115.0
O2-C3-O4: 125.7
O2-C3-C5: 112.0
O4-C3-C5: 122.2
C3-C5-O6: 109.7
C3-C5-C7: 107.9
O6-C5-C7: 113.0
C5-C7-C8: 123.5
C7-C8-C9: 123.3
C8-C9-O10: 121.7
C8-C9-C11: 119.4
O10-C9-C11: 118.9
C9-C11-C12: 113.2
C11-C12-N13: 178.7

### N[C@@H]1CO[C@]1(O)OCF

bond: length (Å)
N1-C2: 1.432
C2-C3: 1.531
C3-O4: 1.455
O4-C5: 1.420
C5-O6: 1.364
C5-O7: 1.416
O7-C8: 1.376
C8-F9: 1.395
C5-C2: 1.536

angle: value (degrees)
N1-C2-C3: 117.9
N1-C2-C5: 122.1
C3-C2-C5: 84.0
C2-C3-O4: 90.4
C3-O4-C5: 91.1
O4-C5-O6: 114.3
O4-C5-O7: 110.9
O4-C5-C2: 91.5
O6-C5-O7: 111.5
O6-C5-C2: 116.4
O7-C5-C2: 110.6
C5-O7-C8: 114.9
O7-C8-F9: 110.0